# Computed enthalpies of homolysis (gas phase, 298.15 K, from a machine-learned potential, ±2 kJ/mol)

## N#Cc1ccc(CC(Br)N=O)cc1

bond,radicals formed,enthalpy of homolysis (kJ/mol)
C-C,[C]#N + O=NC(Br)Cc1cc[c]cc1,559.5
C-H,N#Cc1[c]cc(CC(Br)N=O)cc1 + [H] (hydrogen atom),479.6
C-H,N#Cc1c[c]c(CC(Br)N=O)cc1 + [H] (hydrogen atom),475.1
C-C,N#Cc1cc[c]cc1 + [CH2]C(Br)N=O,423.4
C-H,N#Cc1ccc([CH]C(Br)N=O)cc1 + [H] (hydrogen atom),365.3
C-H,N#Cc1ccc(C[C](Br)N=O)cc1 + [H] (hydrogen atom),290.7
C-C,[CH2]c1ccc(C#N)cc1 + O=N[CH]Br,202.0
C-Br,N#Cc1ccc(C[CH]N=O)cc1 + [Br] (bromine atom),162.8
C-N,N#Cc1ccc(C[CH]Br)cc1 + [N]=O,155.0

## COc1nc(CO)c[nH]1

bond,radicals formed,enthalpy of homolysis (kJ/mol)
C-H,COc1nc(CO)[c][nH]1 + [H] (hydrogen atom),506.1
C-O,C[O] (methoxy radical) + OCc1c[nH][c]n1,460.7
C-C,COc1n[c]c[nH]1 + [CH2]O,446.5
O-H,COc1nc(C[O])c[nH]1 + [H] (hydrogen atom),442.1
C-H,[CH2]Oc1nc(CO)c[nH]1 + [H] (hydrogen atom),415.6
N-H,COC1=NC(CO)=C[N]1 + [H] (hydrogen atom),358.4
C-H,COc1nc([CH]O)c[nH]1 + [H] (hydrogen atom),345.7
C-O,[CH2]c1c[nH]c(OC)n1 + [OH] (hydroxyl radical),343.1
C-O,[CH3] (methyl radical) + [O]c1nc(CO)c[nH]1,229.2

## CCN1CCC(OC)C1

bond,radicals formed,enthalpy of homolysis (kJ/mol)
C-H,[CH2]CN1CCC(OC)C1 + [H] (hydrogen atom),424.6
C-H,CCN1C[CH]C(OC)C1 + [H] (hydrogen atom),415.1
C-H,[CH2]OC1CCN(CC)C1 + [H] (hydrogen atom),400.2
C-H,CCN1CC[C](OC)C1 + [H] (hydrogen atom),396.7
C-H,C[CH]N1CCC(OC)C1 + [H] (hydrogen atom),386.2
C-H,CCN1[CH]CC(OC)C1 + [H] (hydrogen atom),382.1
C-H,CCN1[CH]C(OC)CC1 + [H] (hydrogen atom),373.1
C-O,CCN1C[CH]CC1 + C[O] (methoxy radical),354.3
C-O,CCN1CCC([O])C1 + [CH3] (methyl radical),348.0
C-C,[CH3] (methyl radical) + [CH2]N1CCC(OC)C1,342.7
C-N,[CH2]C (ethyl radical) + COC1CC[N]C1,328.9